Computed isomers of C8H15NO3 (isolated molecules, 298.15 K, from a machine-learned potential, ±0.5 kcal/mol)

| isomer | enthalpy above the lowest of these (kcal/mol) |
| --- | --- |
| O=C(NCCO)[C@@H]1CCC[C@@H]1O | 0.0 |
| O=C(O)[C@@]1(CO)CCCNCC1 | 0.4 |
| CN(C)C(=O)CCC(=O)CCO | 5.1 |
| CC(C)(C)N1COC[C@@H]1C(=O)O | 8.6 |
| COC(=O)[C@@H]1CCC[C@H](O)CN1 | 10.3 |
| CO[C@@H]1COCC[C@@H]1NC(C)=O | 14.1 |
| CC(=O)[C@@]1(N(C)C)CC[C@@H](O)O1 | 19.0 |
| COC(=O)C[C@]1(N)C[C@@H](OC)C1 | 29.2 |
| CN(C)COC(=O)[C@@H](O)C1CC1 | 32.2 |
| COC(=O)[C@H]1CC[C@H](NO)CC1 | 33.1 |
| CN(C)[C@@H](O)C(=O)OCC1CC1 | 34.6 |
| CCOC1([N+](=O)[O-])CCCCC1 | 64.9 |